## Bond strengths of C#CCC(=O)OC(=O)CC#C, calculated (gas phase, 298.15 K, from a machine-learned potential, ±2 kJ/mol)

bond: radicals formed, bond dissociation enthalpy (kJ/mol)
C-C: C#C[CH2] + C#CCC(=O)O[C]=O, 324
C-H: C#C[CH]C(=O)OC(=O)CC#C + [H], 359
C-O: C#CC[C]=O + C#CCC([O])=O, 379
C-C: [C]#C + C#CCC(=O)OC([CH2])=O, 496
C-H: [C]#CCC(=O)OC(=O)CC#C + [H], 560